A relaxed molecule, calculated positions (Å). Atoms in the order of the SMILES, hydrogens last

O=C(O)[C@@H](CB(O)O)[C@H]1CO1

20
O=C(O)[C@@H](CB(O)O)[C@H]1CO1
O 0.789 1.551 -1.698
C 0.938 0.390 -1.402
O 1.368 -0.518 -2.293
C 0.677 -0.234 -0.052
C 0.603 0.793 1.085
B -0.728 1.674 1.143
O -1.560 1.648 2.223
O -1.104 2.489 0.131
C -0.588 -1.060 -0.122
C -0.559 -2.486 -0.429
O -0.720 -2.025 0.919
H 1.487 -0.050 -3.130
H 1.498 -0.932 0.123
H 1.467 1.459 1.014
H 0.720 0.233 2.015
H -1.278 1.029 2.895
H -0.473 2.451 -0.597
H -1.499 -0.503 -0.326
H 0.393 -2.956 -0.641
H -1.435 -2.957 -0.854